Calculated reaction energies (gas phase, 298.15 K, machine-learned potential, ±3 kJ/mol)

reaction: type; ΔH (kJ/mol); Gibbs energy of reaction (kJ/mol)
O=CC=CC(O)[N+](=O)[O-] → O=CC=CC(=O)[N+](=O)[O-] + [H][H]: loss of hydrogen from the alcohol; 92; 55
O=CC=CC(O)[N+](=O)[O-] + O → O=CC(O)CC(O)[N+](=O)[O-]: addition of water to the C=C bond; -50; 0
O=CC=CC(O)[N+](=O)[O-] + [H][H] → O=CCCC(O)[N+](=O)[O-]: hydrogenation of the C=C bond; -128; -89
O=CC=CC(O)[N+](=O)[O-] + [H][H] → O=[N+]([O-])C(O)C=CCO: hydrogenation of the C=O bond; -68; -32
O=CC=CC(O)c1ccc([N+](=O)[O-])cc1 + CN → CN=CC=CC(O)c1ccc([N+](=O)[O-])cc1 + O: imine formation with methylamine; -24; -18
O=CC=CC(O)c1ccc([N+](=O)[O-])cc1 + C#N → N#CC(O)C=CC(O)c1ccc([N+](=O)[O-])cc1: addition of hydrogen cyanide to the carbonyl group; -39; 8
O=CC=CC(O)c1ccc([N+](=O)[O-])cc1 + Br → O=CCC(Br)C(O)c1ccc([N+](=O)[O-])cc1: addition of hydrogen bromide to the C=C bond; -66; -18
O=CC=CC(O)c1ccc([N+](=O)[O-])cc1 + [H][H] → O=CCCC(O)c1ccc([N+](=O)[O-])cc1: hydrogenation of the C=C bond; -125; -85